**Calculated bond strengths (gas phase, 298.15 K, ±2 kJ/mol)**

**CC(C)(C)c1coc(C(C)(C)C)n1**

bond: radicals formed | bond dissociation enthalpy (kJ/mol)
C-C: C[C](C)c1nc(C(C)(C)C)co1 + methyl radical, [CH3] | 313.1
C-C: methyl radical, [CH3] + C[C](C)c1coc(C(C)(C)C)n1 | 322.0
C-H: [CH2]C(C)(C)c1coc(C(C)(C)C)n1 + hydrogen atom, [H] | 430.1
C-H: [CH2]C(C)(C)c1nc(C(C)(C)C)co1 + hydrogen atom, [H] | 430.2
C-C: tert-butyl radical, C[C](C)C + CC(C)(C)c1n[c]co1 | 454.6
C-C: CC(C)(C)c1co[c]n1 + tert-butyl radical, C[C](C)C | 458.5
C-H: CC(C)(C)c1[c]oc(C(C)(C)C)n1 + hydrogen atom, [H] | 504.9

**CC(C)(C)c1coc(C(F)(F)F)n1**

C-C: methyl radical, [CH3] + C[C](C)c1coc(C(F)(F)F)n1 | 324.3
C-H: [CH2]C(C)(C)c1coc(C(F)(F)F)n1 + hydrogen atom, [H] | 430.5
C-C: tert-butyl radical, C[C](C)C + FC(F)(F)c1n[c]co1 | 460.9
C-C: CC(C)(C)c1co[c]n1 + F[C](F)F | 464.1
C-F: CC(C)(C)c1coc([C](F)F)n1 + fluorine atom, [F] | 494.7
C-H: CC(C)(C)c1[c]oc(C(F)(F)F)n1 + hydrogen atom, [H] | 509.2

**CC(C)(C)c1coc(C(N)=O)n1**

C-C: methyl radical, [CH3] + C[C](C)c1coc(C(N)=O)n1 | 324.8
C-H: [CH2]C(C)(C)c1coc(C(N)=O)n1 + hydrogen atom, [H] | 430.5
C-N: CC(C)(C)c1coc([C]=O)n1 + amino radical, [NH2] | 432.6
C-C: CC(C)(C)c1co[c]n1 + N[C]=O | 447.6
C-C: tert-butyl radical, C[C](C)C + NC(=O)c1n[c]co1 | 457.4
N-H: CC(C)(C)c1coc(C([NH])=O)n1 + hydrogen atom, [H] | 483.5
C-H: CC(C)(C)c1[c]oc(C(N)=O)n1 + hydrogen atom, [H] | 508.0

**CC(C)(C)c1coc(C2CC2)n1**

C-C: methyl radical, [CH3] + C[C](C)c1coc(C2CC2)n1 | 322.9
C-H: CC(C)(C)c1coc([C]2CC2)n1 + hydrogen atom, [H] | 420.3
C-H: [CH2]C(C)(C)c1coc(C2CC2)n1 + hydrogen atom, [H] | 430.1
C-C: tert-butyl radical, C[C](C)C + [c]1coc(C2CC2)n1 | 454.3
C-H: CC(C)(C)c1coc(C2[CH]C2)n1 + hydrogen atom, [H] | 456.1
C-H: CC(C)(C)c1[c]oc(C2CC2)n1 + hydrogen atom, [H] | 506.7
C-C: CC(C)(C)c1co[c]n1 + [CH]1CC1 | 511.8

**CC(C)(C)c1coc(C=O)n1**

C-C: methyl radical, [CH3] + C[C](C)c1coc(C=O)n1 | 325.3
C-H: CC(C)(C)c1coc([C]=O)n1 + hydrogen atom, [H] | 389.4
C-C: CC(C)(C)c1co[c]n1 + formyl radical, [CH]=O | 427.8
C-H: [CH2]C(C)(C)c1coc(C=O)n1 + hydrogen atom, [H] | 430.4
C-C: tert-butyl radical, C[C](C)C + O=Cc1n[c]co1 | 457.9
C-H: CC(C)(C)c1[c]oc(C=O)n1 + hydrogen atom, [H] | 506.3

**CC(C)(C)c1coc(CO)n1**

C-C: methyl radical, [CH3] + C[C](C)c1coc(CO)n1 | 321.9
C-O: [CH2]c1nc(C(C)(C)C)co1 + hydroxyl radical, [OH] | 339.6
C-H: CC(C)(C)c1coc([CH]O)n1 + hydrogen atom, [H] | 342.2
C-H: [CH2]C(C)(C)c1coc(CO)n1 + hydrogen atom, [H] | 430.3
O-H: CC(C)(C)c1coc(C[O])n1 + hydrogen atom, [H] | 451.1
C-C: CC(C)(C)c1co[c]n1 + [CH2]O | 452.2
C-C: tert-butyl radical, C[C](C)C + OCc1n[c]co1 | 457.7
C-H: CC(C)(C)c1[c]oc(CO)n1 + hydrogen atom, [H] | 508.1

**CC(C)(C)c1coc(Cl)n1**

C-C: methyl radical, [CH3] + C[C](C)c1coc(Cl)n1 | 322.3
C-Cl: CC(C)(C)c1co[c]n1 + chlorine atom, [Cl] | 415.6
C-H: [CH2]C(C)(C)c1coc(Cl)n1 + hydrogen atom, [H] | 430.3
C-C: tert-butyl radical, C[C](C)C + Clc1n[c]co1 | 459.0
C-H: CC(C)(C)c1[c]oc(Cl)n1 + hydrogen atom, [H] | 508.6

**CC(C)(C)c1coc(F)n1**

C-C: methyl radical, [CH3] + C[C](C)c1coc(F)n1 | 320.7
C-H: [CH2]C(C)(C)c1coc(F)n1 + hydrogen atom, [H] | 430.3
C-C: tert-butyl radical, C[C](C)C + Fc1n[c]co1 | 460.1
C-H: CC(C)(C)c1[c]oc(F)n1 + hydrogen atom, [H] | 510.7
C-F: CC(C)(C)c1co[c]n1 + fluorine atom, [F] | 548.9